Calculated reaction enthalpies from bond strengths (gas phase, 298.15 K, bond dissociation enthalpies in kJ/mol, from a machine-learned potential, ±2 kJ/mol)

COc1ccc(C2C=CNC=C2)cc1 + Cl (hydrogen chloride) -> Clc1ccc(C2C=CNC=C2)cc1 + CO (methanol); broken C-O in COc1ccc(C2C=CNC=C2)cc1 425, Cl-H in Cl (hydrogen chloride) 431; formed C-Cl in Clc1ccc(C2C=CNC=C2)cc1 407, O-H in CO (methanol) 438; ΔH 856 - 845 = 11 kJ/mol

Fc1ccc(C2C=CNC=C2)cc1 + S (hydrogen sulfide) -> Fc1ccc(S)cc1 + C1=CNC=CC1; broken C-C in Fc1ccc(C2C=CNC=C2)cc1 318, S-H in S (hydrogen sulfide) 380; formed C-S in Fc1ccc(S)cc1 367, C-H in C1=CNC=CC1 298; ΔH 698 - 665 = 33 kJ/mol

N#CCC1C=CNC=C1 + OO (hydrogen peroxide) -> O (water) + N#CC(O)C1C=CNC=C1; broken H-C in N#CCC1C=CNC=C1 394, O-O in OO (hydrogen peroxide) 210; formed H-O in O (water) 496, C-O in N#CC(O)C1C=CNC=C1 366; ΔH 604 - 862 = -258 kJ/mol